Bonds broken and formed (computed, gas phase, 298.15 K, bond dissociation enthalpies in kJ/mol, from a machine-learned potential, ±2 kJ/mol)

CS(=O)(=O)CC(=S)OCC1CC1 + C (methane) -> COCC1CC1 (methoxymethylcyclopropane) + CS(=O)(=O)CC=S; broken O-C in CS(=O)(=O)CC(=S)OCC1CC1 402.5, C-H in C (methane) 438.0; formed O-C in COCC1CC1 (methoxymethylcyclopropane) 347.2, C-H in CS(=O)(=O)CC=S 386.7; ΔH 840.5 - 733.9 = 106.6 kJ/mol

CS(=O)(=O)CC(=S)OCOC(F)(F)F + N (ammonia) -> NOC(F)(F)F + COC(=S)CS(C)(=O)=O; broken O-C in CS(=O)(=O)CC(=S)OCOC(F)(F)F 406.6, N-H in N (ammonia) 448.6; formed O-N in NOC(F)(F)F 278.8, C-H in COC(=S)CS(C)(=O)=O 417.0; ΔH 855.2 - 695.8 = 159.4 kJ/mol

CS(=O)(=O)COC(=S)CC=O + C (methane) -> CS(C)(=O)=O (dimethyl sulfone) + COC(=S)CC=O; broken S-C in CS(=O)(=O)COC(=S)CC=O 279.2, C-H in C (methane) 438.0; formed S-C in CS(C)(=O)=O (dimethyl sulfone) 302.3, C-H in COC(=S)CC=O 417.2; ΔH 717.2 - 719.5 = -2.3 kJ/mol

CS(=O)(=O)COC(=S)Cc1cccs1 + C (methane) -> CC(=S)OCS(C)(=O)=O + Cc1cccs1 (2-methylthiophene); broken C-C in CS(=O)(=O)COC(=S)Cc1cccs1 326.5, C-H in C (methane) 438.0; formed C-C in CC(=S)OCS(C)(=O)=O 385.8, C-H in Cc1cccs1 (2-methylthiophene) 364.0; ΔH 764.5 - 749.8 = 14.7 kJ/mol

CS(=O)COC(=S)CC(=O)O + [H][H] (hydrogen) -> CS(=O)COC=S + CC(=O)O (acetic acid); broken C-C in CS(=O)COC(=S)CC(=O)O 358.8, H-H in [H][H] (hydrogen) 435.4; formed C-H in CS(=O)COC=S 405.2, C-H in CC(=O)O (acetic acid) 412.6; ΔH 794.2 - 817.8 = -23.6 kJ/mol